# Bond dissociation enthalpies, calculated (gas phase, 298.15 K, machine-learned potential, ±2 kJ/mol)

## CC(C)(C)C(NC(=O)c1ccccc1)[N+](=O)[O-]

bond	radicals formed	bond dissociation enthalpy (kJ/mol)
C-H	CC(C)(C)C(NC(=O)c1cc[c]cc1)[N+](=O)[O-] + [H]	472.9
C-H	CC(C)(C)C(NC(=O)c1c[c]ccc1)[N+](=O)[O-] + [H]	472.7
C-H	CC(C)(C)C(NC(=O)c1[c]cccc1)[N+](=O)[O-] + [H]	464.4
N-H	CC(C)(C)C([N]C(=O)c1ccccc1)[N+](=O)[O-] + [H]	454.2
C-C	CC(C)(C)C(N[C]=O)[N+](=O)[O-] + [c]1ccccc1	431.0
C-H	[CH2]C(C)(C)C(NC(=O)c1ccccc1)[N+](=O)[O-] + [H]	429.0
C-N	CC(C)(C)C([NH])[N+](=O)[O-] + O=[C]c1ccccc1	400.3
C-H	CC(C)(C)[C](NC(=O)c1ccccc1)[N+](=O)[O-] + [H]	393.6
C-N	CC(C)(C)[CH][N+](=O)[O-] + [NH]C(=O)c1ccccc1	393.1
C-C	[CH3] + C[C](C)C(NC(=O)c1ccccc1)[N+](=O)[O-]	360.7
C-C	C[C](C)C + O=C(N[CH][N+](=O)[O-])c1ccccc1	317.5
C-N	CC(C)(C)[CH]NC(=O)c1ccccc1 + O=[N+][O-]	236.3

## Cc1ccc(C(=O)O)cc1

bond	radicals formed	bond dissociation enthalpy (kJ/mol)
C-H	Cc1c[c]c(C(=O)O)cc1 + [H]	475.6
C-H	Cc1[c]cc(C(=O)O)cc1 + [H]	472.4
C-O	Cc1ccc([C]=O)cc1 + [OH]	457.7
O-H	Cc1ccc(C([O])=O)cc1 + [H]	457.2
C-C	Cc1cc[c]cc1 + O=[C]O	450.2
C-C	[CH3] + O=C(O)c1cc[c]cc1	434.1
C-H	[CH2]c1ccc(C(=O)O)cc1 + [H]	372.7

## O[SiH2]OCc1ccc(C(F)(F)F)cc1

bond	radicals formed	bond dissociation enthalpy (kJ/mol)
O-Si	[OH] + FC(F)(F)c1ccc(CO[SiH2])cc1	556.2
O-Si	O[SiH2] + [O]Cc1ccc(C(F)(F)F)cc1	505.7
O-H	[O][SiH2]OCc1ccc(C(F)(F)F)cc1 + [H]	501.7
C-F	O[SiH2]OCc1ccc([C](F)F)cc1 + [F]	500.5
C-H	O[SiH2]OCc1c[c]c(C(F)(F)F)cc1 + [H]	477.3
C-H	O[SiH2]OCc1[c]cc(C(F)(F)F)cc1 + [H]	473.3
C-C	O[SiH2]OCc1cc[c]cc1 + F[C](F)F	463.8
C-C	[CH2]O[SiH2]O + FC(F)(F)c1cc[c]cc1	420.5
Si-H	O[SiH]OCc1ccc(C(F)(F)F)cc1 + [H]	402.5
C-O	[O][SiH2]O + [CH2]c1ccc(C(F)(F)F)cc1	348.5
C-H	O[SiH2]O[CH]c1ccc(C(F)(F)F)cc1 + [H]	347.1